Enthalpies of homolysis, computed (isolated molecules, 298.15 K, some bonds left out, ±0.5 kcal/mol)

NN1CC(F)CC1=O

bond: radicals formed; enthalpy of homolysis (kcal/mol)
- C-F: NN1C[CH]CC1=O + [F] (fluorine atom); 112.4
- C-H: NN1C[C](F)CC1=O + [H] (hydrogen atom); 100.3
- C-H: NN1CC(F)[CH]C1=O + [H] (hydrogen atom); 97.3
- C-H: NN1[CH]C(F)CC1=O + [H] (hydrogen atom); 92.3
- N-H: [NH]N1CC(F)CC1=O + [H] (hydrogen atom); 82.7
- N-N: [NH2] (amino radical) + O=C1CC(F)C[N]1; 76.3

CN1CCN(Br)CC1

- C-H: [CH2]N1CCN(Br)CC1 + [H] (hydrogen atom); 92.0
- C-H: CN1[CH]CN(Br)CC1 + [H] (hydrogen atom); 91.6
- C-N: [CH3] (methyl radical) + BrN1CC[N]CC1; 79.8
- Br-N: CN1CC[N]CC1 + [Br] (bromine atom); 47.5

c1cnc2scnc2n1

- C-H: [c]1nc2nccnc2s1 + [H] (hydrogen atom); 109.5
- C-H: [c]1cnc2ncsc2n1 + [H] (hydrogen atom); 109.0
- C-H: [c]1cnc2scnc2n1 + [H] (hydrogen atom); 108.0

NC=C[SiH3]

- C-H: N[C]=C[SiH3] + [H] (hydrogen atom); 106.6
- C-H: NC=[C][SiH3] + [H] (hydrogen atom); 106.0
- C-N: [NH2] (amino radical) + [CH]=C[SiH3]; 102.3
- C-Si: [CH]=CN + [SiH3]; 101.5
- N-H: [NH]C=C[SiH3] + [H] (hydrogen atom); 89.9
- Si-H: NC=C[SiH2] + [H] (hydrogen atom); 89.8